Computed isomers of C19H21N3OS (isolated molecules, 298.15 K, ±0.015 eV)

{"isomer": "Nc1nccc2ccc3c(c12)[C@H](/N=C/[C@H]1CCCCS1)C[C@@H]3C=O", "delta_h_relative_to_the_lowest_isomer_listed_ev": 0.000}
{"isomer": "Nc1nccc2ccc3c(c12)[C@H](/N=C/[C@@H]1CCCCS1)C[C@H]3C=O", "delta_h_relative_to_the_lowest_isomer_listed_ev": 0.023}
{"isomer": "Nc1nccc2ccc3c(c12)[C@H](/N=C/[C@H]1CCCCS1)C[C@H]3C=O", "delta_h_relative_to_the_lowest_isomer_listed_ev": 0.041}
{"isomer": "Nc1nccc2ccc3c(c12)[C@H](/N=C\\[C@H]1CCCCS1)C[C@H]3C=O", "delta_h_relative_to_the_lowest_isomer_listed_ev": 0.228}